Isomers, computed (isolated molecules, 298.15 K)

C14H16O3 (±1.1 kJ/mol):

{"isomer": "O=C(O)[C@@H]1C[C@H](Cc2ccccc2)CCC1=O", "delta_h_relative_to_the_lowest_isomer_listed_kj_per_mol": 0.0}
{"isomer": "O=C(O)[C@@H]1C[C@@H](Cc2ccccc2)CCC1=O", "delta_h_relative_to_the_lowest_isomer_listed_kj_per_mol": 3.6}

C6H12N2O (±0.8 kJ/mol):

{"isomer": "O/N=C/[C@@H]1CCCCN1", "delta_h_relative_to_the_lowest_isomer_listed_kj_per_mol": 0.0}
{"isomer": "O/N=C\\[C@@H]1CCCCN1", "delta_h_relative_to_the_lowest_isomer_listed_kj_per_mol": 3.2}

C10H19N (±0.9 kJ/mol):

{"isomer": "CC(C)[C@@H]1CCC[C@@H]2N[C@@H]2C1", "delta_h_relative_to_the_lowest_isomer_listed_kj_per_mol": 0.0}
{"isomer": "CC(C)[C@@H]1CCC[C@H]2N[C@H]2C1", "delta_h_relative_to_the_lowest_isomer_listed_kj_per_mol": 2.9}
{"isomer": "CC(C)[C@@H]1CCC[C@@H]2N[C@H]2C1", "delta_h_relative_to_the_lowest_isomer_listed_kj_per_mol": 61.0}
{"isomer": "CC(C)[C@@H]1CCC[C@H]2N[C@@H]2C1", "delta_h_relative_to_the_lowest_isomer_listed_kj_per_mol": 63.4}

C12H15NO2 (±3 kJ/mol):

{"isomer": "Nc1ccc([C@@H]2CC[C@@H](CO)C2=O)cc1", "delta_h_relative_to_the_lowest_isomer_listed_kj_per_mol": 0.0}
{"isomer": "O=C1[C@@H](CCO)CC[C@@H]1c1ccncc1", "delta_h_relative_to_the_lowest_isomer_listed_kj_per_mol": 29.7}
{"isomer": "CO[C@@H]1CC[C@H](c2ccc(N)cc2)C1=O", "delta_h_relative_to_the_lowest_isomer_listed_kj_per_mol": 51.7}

C4H6OS (±1.2 kJ/mol):

{"isomer": "CC(=O)/C=C\\S", "delta_h_relative_to_the_lowest_isomer_listed_kj_per_mol": 0.0}
{"isomer": "CC(=O)CC=S", "delta_h_relative_to_the_lowest_isomer_listed_kj_per_mol": 26.8}
{"isomer": "C=CC(=O)CS", "delta_h_relative_to_the_lowest_isomer_listed_kj_per_mol": 31.0}
{"isomer": "CCC(=S)C=O", "delta_h_relative_to_the_lowest_isomer_listed_kj_per_mol": 37.4}
{"isomer": "O=C1CC[C@@H]1S", "delta_h_relative_to_the_lowest_isomer_listed_kj_per_mol": 42.8}
{"isomer": "O=CC/C=C\\S", "delta_h_relative_to_the_lowest_isomer_listed_kj_per_mol": 47.0}
{"isomer": "CSCC=C=O", "delta_h_relative_to_the_lowest_isomer_listed_kj_per_mol": 56.1}
{"isomer": "O=C[C@@H]1C[C@H]1S", "delta_h_relative_to_the_lowest_isomer_listed_kj_per_mol": 67.2}
{"isomer": "CSC=C=CO", "delta_h_relative_to_the_lowest_isomer_listed_kj_per_mol": 139.1}
{"isomer": "S/C=C\\[C@@H]1CO1", "delta_h_relative_to_the_lowest_isomer_listed_kj_per_mol": 140.4}
{"isomer": "C1S[C@@H]2CO[C@H]12", "delta_h_relative_to_the_lowest_isomer_listed_kj_per_mol": 140.8}
{"isomer": "C=C=C[S@@](C)=O", "delta_h_relative_to_the_lowest_isomer_listed_kj_per_mol": 202.7}

C17H25N3O3 (±1.4 kJ/mol):

{"isomer": "COC(=O)[C@@H]1CC[C@@H](NC(C)=O)C[C@H]1/C(C)=C\\n1cnc(C)c1", "delta_h_relative_to_the_lowest_isomer_listed_kj_per_mol": 0.0}
{"isomer": "COC(=O)[C@@H]1CC[C@@H](NC(C)=O)C[C@H]1/C(C)=C/n1cnc(C)c1", "delta_h_relative_to_the_lowest_isomer_listed_kj_per_mol": 0.1}
{"isomer": "COC(=O)[C@@H]1CC[C@@H](NC(C)=O)C[C@@H]1/C(C)=C\\n1cnc(C)c1", "delta_h_relative_to_the_lowest_isomer_listed_kj_per_mol": 6.4}
{"isomer": "COC(=O)[C@@H]1CC[C@@H](NC(C)=O)C[C@@H]1/C(C)=C/n1cnc(C)c1", "delta_h_relative_to_the_lowest_isomer_listed_kj_per_mol": 16.6}

C6H8F3N (±1.9 kJ/mol):

{"isomer": "C[C@@H](CCC#N)C(F)(F)F", "delta_h_relative_to_the_lowest_isomer_listed_kj_per_mol": 0.0}
{"isomer": "CC(C)(C#N)CC(F)(F)F", "delta_h_relative_to_the_lowest_isomer_listed_kj_per_mol": 7.7}
{"isomer": "NC/C=C/C=C/C(F)(F)F", "delta_h_relative_to_the_lowest_isomer_listed_kj_per_mol": 108.9}
{"isomer": "N/C=C\\[C@@H]1C[C@H]1C(F)(F)F", "delta_h_relative_to_the_lowest_isomer_listed_kj_per_mol": 114.0}
{"isomer": "C=CC/C=N/CC(F)(F)F", "delta_h_relative_to_the_lowest_isomer_listed_kj_per_mol": 117.3}
{"isomer": "C=C(C)[C@@H]1C[N@@]1C(F)(F)F", "delta_h_relative_to_the_lowest_isomer_listed_kj_per_mol": 148.8}
{"isomer": "C=C(C)[C@@H]1N[C@H]1C(F)(F)F", "delta_h_relative_to_the_lowest_isomer_listed_kj_per_mol": 149.1}
{"isomer": "C=C[C@@H](F)N/C=C/C(F)F", "delta_h_relative_to_the_lowest_isomer_listed_kj_per_mol": 154.2}
{"isomer": "CC#C[C@@H](N)CC(F)(F)F", "delta_h_relative_to_the_lowest_isomer_listed_kj_per_mol": 154.5}
{"isomer": "C=CC[C@@H]1N[C@H]1C(F)(F)F", "delta_h_relative_to_the_lowest_isomer_listed_kj_per_mol": 162.8}
{"isomer": "CN(C)CC#CC(F)(F)F", "delta_h_relative_to_the_lowest_isomer_listed_kj_per_mol": 246.9}
{"isomer": "CN(C)C1=C[C@@H]1C(F)(F)F", "delta_h_relative_to_the_lowest_isomer_listed_kj_per_mol": 253.5}

C9H15OPS (±0.9 kJ/mol):

{"isomer": "CP(C)[C@H]1C=C[C@H]([S@@](C)=O)C=C1", "delta_h_relative_to_the_lowest_isomer_listed_kj_per_mol": 0.0}
{"isomer": "CP(C)[C@H]1C=C[C@@H]([S@@](C)=O)C=C1", "delta_h_relative_to_the_lowest_isomer_listed_kj_per_mol": 0.8}